# Calculated bond strengths (isolated molecules, 298.15 K, ±0.6 kcal/mol)

## C#Cc1cccc(C=CCCl)c1

bond: radicals formed | bond dissociation enthalpy (kcal/mol)
- C-Cl: C#Cc1cccc(C=C[CH2])c1 + chlorine atom, [Cl] | 65.1
- C-H: C#Cc1cccc(C=C[CH]Cl)c1 + hydrogen atom, [H] | 79.9
- C-C: [CH]=Cc1cccc(C#C)c1 + [CH2]Cl | 99.4
- C-H: C#Cc1cccc([C]=CCCl)c1 + hydrogen atom, [H] | 104.7
- C-H: C#Cc1cccc(C=[C]CCl)c1 + hydrogen atom, [H] | 108.3
- C-H: C#Cc1cc[c]c(C=CCCl)c1 + hydrogen atom, [H] | 112.5
- C-H: C#Cc1c[c]cc(C=CCCl)c1 + hydrogen atom, [H] | 112.9
- C-H: C#Cc1[c]c(C=CCCl)ccc1 + hydrogen atom, [H] | 113.5
- C-H: C#Cc1[c]ccc(C=CCCl)c1 + hydrogen atom, [H] | 114.4
- C-C: C#Cc1c[c]ccc1 + [CH]=CCCl | 117.3
- C-H: [C]#Cc1cccc(C=CCCl)c1 + hydrogen atom, [H] | 131.0
- C-C: [C]#C + ClCC=Cc1c[c]ccc1 | 139.7

## C#Cc1cccc(C=CCNC(C)=O)c1

- C-H: C#Cc1cccc(C=C[CH]NC(C)=O)c1 + hydrogen atom, [H] | 75.8
- C-N: C#Cc1cccc(C=C[CH2])c1 + CC([NH])=O | 76.4
- C-C: C#Cc1cccc(C=CCN[C]=O)c1 + methyl radical, [CH3] | 88.2
- C-C: [CH]=Cc1cccc(C#C)c1 + [CH2]NC(C)=O | 94.5
- C-N: C#Cc1cccc(C=CC[NH])c1 + acetyl radical, C[C]=O | 96.5
- C-H: C#Cc1cccc(C=CCNC([CH2])=O)c1 + hydrogen atom, [H] | 98.4
- C-H: C#Cc1cccc([C]=CCNC(C)=O)c1 + hydrogen atom, [H] | 104.3
- N-H: C#Cc1cccc(C=CC[N]C(C)=O)c1 + hydrogen atom, [H] | 108.2
- C-H: C#Cc1cccc(C=[C]CNC(C)=O)c1 + hydrogen atom, [H] | 109.5
- C-H: C#Cc1cc[c]c(C=CCNC(C)=O)c1 + hydrogen atom, [H] | 112.6
- C-H: C#Cc1c[c]cc(C=CCNC(C)=O)c1 + hydrogen atom, [H] | 112.9
- C-H: C#Cc1[c]c(C=CCNC(C)=O)ccc1 + hydrogen atom, [H] | 114.1
- C-H: C#Cc1[c]ccc(C=CCNC(C)=O)c1 + hydrogen atom, [H] | 114.3
- C-C: C#Cc1c[c]ccc1 + [CH]=CCNC(C)=O | 116.9
- C-H: [C]#Cc1cccc(C=CCNC(C)=O)c1 + hydrogen atom, [H] | 130.7
- C-C: [C]#C + CC(=O)NCC=Cc1c[c]ccc1 | 139.7

## C#Cc1cccc(C=CCO)c1

- C-O: C#Cc1cccc(C=C[CH2])c1 + hydroxyl radical, [OH] | 74.9
- C-H: C#Cc1cccc(C=C[CH]O)c1 + hydrogen atom, [H] | 75.9
- C-C: [CH]=Cc1cccc(C#C)c1 + [CH2]O | 97.8
- C-H: C#Cc1cccc([C]=CCO)c1 + hydrogen atom, [H] | 104.5
- O-H: C#Cc1cccc(C=CC[O])c1 + hydrogen atom, [H] | 105.8
- C-H: C#Cc1cccc(C=[C]CO)c1 + hydrogen atom, [H] | 109.4
- C-H: C#Cc1cc[c]c(C=CCO)c1 + hydrogen atom, [H] | 112.5
- C-H: C#Cc1c[c]cc(C=CCO)c1 + hydrogen atom, [H] | 112.9
- C-H: C#Cc1[c]c(C=CCO)ccc1 + hydrogen atom, [H] | 114.2
- C-H: C#Cc1[c]ccc(C=CCO)c1 + hydrogen atom, [H] | 114.4
- C-C: C#Cc1c[c]ccc1 + [CH]=CCO | 116.9
- C-H: [C]#Cc1cccc(C=CCO)c1 + hydrogen atom, [H] | 130.9
- C-C: [C]#C + OCC=Cc1c[c]ccc1 | 139.6

## C#Cc1cccc(C=CCS)c1

- C-S: C#Cc1cccc(C=C[CH2])c1 + sulfanyl radical, [SH] | 56.2
- C-H: C#Cc1cccc(C=C[CH]S)c1 + hydrogen atom, [H] | 78.6
- S-H: C#Cc1cccc(C=CC[S])c1 + hydrogen atom, [H] | 87.7
- C-C: [CH]=Cc1cccc(C#C)c1 + [CH2]S | 95.4
- C-H: C#Cc1cccc([C]=CCS)c1 + hydrogen atom, [H] | 104.7
- C-H: C#Cc1cccc(C=[C]CS)c1 + hydrogen atom, [H] | 109.7
- C-H: C#Cc1cc[c]c(C=CCS)c1 + hydrogen atom, [H] | 112.4
- C-H: C#Cc1c[c]cc(C=CCS)c1 + hydrogen atom, [H] | 112.9
- C-H: C#Cc1[c]c(C=CCS)ccc1 + hydrogen atom, [H] | 114.2
- C-H: C#Cc1[c]ccc(C=CCS)c1 + hydrogen atom, [H] | 114.3
- C-C: C#Cc1c[c]ccc1 + [CH]=CCS | 117.2
- C-H: [C]#Cc1cccc(C=CCS)c1 + hydrogen atom, [H] | 130.8
- C-C: [C]#C + SCC=Cc1c[c]ccc1 | 139.6

## C#Cc1cccc(C=CC[N+](=O)[O-])c1

- C-N: C#Cc1cccc(C=C[CH2])c1 + O=[N+][O-] | 41.5
- C-H: C#Cc1cccc(C=C[CH][N+](=O)[O-])c1 + hydrogen atom, [H] | 79.2
- C-C: [CH]=Cc1cccc(C#C)c1 + [CH2][N+](=O)[O-] | 100.8
- C-H: C#Cc1cccc([C]=CC[N+](=O)[O-])c1 + hydrogen atom, [H] | 104.8
- C-H: C#Cc1cccc(C=[C]C[N+](=O)[O-])c1 + hydrogen atom, [H] | 111.1
- C-H: C#Cc1cc[c]c(C=CC[N+](=O)[O-])c1 + hydrogen atom, [H] | 112.6
- C-H: C#Cc1c[c]cc(C=CC[N+](=O)[O-])c1 + hydrogen atom, [H] | 113.1
- C-H: C#Cc1[c]c(C=CC[N+](=O)[O-])ccc1 + hydrogen atom, [H] | 113.7
- C-H: C#Cc1[c]ccc(C=CC[N+](=O)[O-])c1 + hydrogen atom, [H] | 114.4
- C-C: C#Cc1c[c]ccc1 + [CH]=CC[N+](=O)[O-] | 117.5
- C-H: [C]#Cc1cccc(C=CC[N+](=O)[O-])c1 + hydrogen atom, [H] | 131.3
- C-C: [C]#C + O=[N+]([O-])CC=Cc1c[c]ccc1 | 139.7

## C#Cc1cccc(C=CCc2ccccc2)c1

- C-H: C#Cc1cccc(C=C[CH]c2ccccc2)c1 + hydrogen atom, [H] | 78.2
- C-C: C#Cc1cccc(C=C[CH2])c1 + phenyl radical, [c]1ccccc1 | 84.0
- C-C: [CH]=Cc1cccc(C#C)c1 + benzyl radical, [CH2]c1ccccc1 | 89.2
- C-H: C#Cc1cccc([C]=CCc2ccccc2)c1 + hydrogen atom, [H] | 104.4
- C-H: C#Cc1cccc(C=[C]Cc2ccccc2)c1 + hydrogen atom, [H] | 107.8
- C-H: C#Cc1cc[c]c(C=CCc2ccccc2)c1 + hydrogen atom, [H] | 112.4
- C-H: C#Cc1cccc(C=CCc2c[c]ccc2)c1 + hydrogen atom, [H] | 112.5
- C-H: C#Cc1cccc(C=CCc2[c]cccc2)c1 + hydrogen atom, [H] | 112.7
- C-H: C#Cc1c[c]cc(C=CCc2ccccc2)c1 + hydrogen atom, [H] | 112.8
- C-H: C#Cc1cccc(C=CCc2cc[c]cc2)c1 + hydrogen atom, [H] | 112.9
- C-H: C#Cc1[c]c(C=CCc2ccccc2)ccc1 + hydrogen atom, [H] | 113.1
- C-H: C#Cc1[c]ccc(C=CCc2ccccc2)c1 + hydrogen atom, [H] | 114.2
- C-C: C#Cc1c[c]ccc1 + [CH]=CCc1ccccc1 | 117.4
- C-H: [C]#Cc1cccc(C=CCc2ccccc2)c1 + hydrogen atom, [H] | 130.4
- C-C: [C]#C + [c]1cccc(C=CCc2ccccc2)c1 | 139.6

## C(=Cc1cccc(C2CC2)c1)CC1CC1

- C-H: [CH](C=Cc1cccc(C2CC2)c1)C1CC1 + hydrogen atom, [H] | 79.3
- C-C: [CH2]C=Cc1cccc(C2CC2)c1 + [CH]1CC1 | 80.3
- C-H: C(=Cc1cccc([C]2CC2)c1)CC1CC1 + hydrogen atom, [H] | 97.5
- C-C: [CH]=Cc1cccc(C2CC2)c1 + [CH2]C1CC1 | 98.1
- C-H: [C](=CCC1CC1)c1cccc(C2CC2)c1 + hydrogen atom, [H] | 103.9
- C-H: C(=Cc1cccc(C2CC2)c1)C[C]1CC1 + hydrogen atom, [H] | 106.6
- C-H: [C](=Cc1cccc(C2CC2)c1)CC1CC1 + hydrogen atom, [H] | 107.8
- C-H: [CH]1CC1c1cccc(C=CCC2CC2)c1 + hydrogen atom, [H] | 108.1
- C-H: [CH]1CC1CC=Cc1cccc(C2CC2)c1 + hydrogen atom, [H] | 108.7
- C-H: [c]1c(C=CCC2CC2)cccc1C1CC1 + hydrogen atom, [H] | 112.0
- C-H: [c]1ccc(C=CCC2CC2)cc1C1CC1 + hydrogen atom, [H] | 112.3
- C-C: [c]1cccc(C=CCC2CC2)c1 + [CH]1CC1 | 112.3
- C-H: [c]1cc(C=CCC2CC2)cc(C2CC2)c1 + hydrogen atom, [H] | 112.4
- C-H: [c]1ccc(C2CC2)cc1C=CCC1CC1 + hydrogen atom, [H] | 112.4
- C-C: [CH]=CCC1CC1 + [c]1cccc(C2CC2)c1 | 116.5

## C=CCC=Cc1cccc(C(C)C)c1

- C-H: C=C[CH]C=Cc1cccc(C(C)C)c1 + hydrogen atom, [H] | 72.2
- C-C: C=CCC=Cc1cccc([CH]C)c1 + methyl radical, [CH3] | 76.6
- C-C: vinyl radical, [CH]=C + [CH2]C=Cc1cccc(C(C)C)c1 | 81.2
- C-C: allyl radical, [CH2]C=C + [CH]=Cc1cccc(C(C)C)c1 | 86.2
- C-H: C=CCC=Cc1cccc([C](C)C)c1 + hydrogen atom, [H] | 86.9
- C-C: C=CCC=Cc1c[c]ccc1 + isopropyl radical, C[CH]C | 100.6
- C-H: [CH2]C(C)c1cccc(C=CCC=C)c1 + hydrogen atom, [H] | 101.5
- C-H: C=CCC=[C]c1cccc(C(C)C)c1 + hydrogen atom, [H] | 104.2
- C-H: C=[C]CC=Cc1cccc(C(C)C)c1 + hydrogen atom, [H] | 107.9
- C-H: C=CC[C]=Cc1cccc(C(C)C)c1 + hydrogen atom, [H] | 108.5
- C-H: [CH]=CCC=Cc1cccc(C(C)C)c1 + hydrogen atom, [H] | 111.2
- C-H: C=CCC=Cc1[c]c(C(C)C)ccc1 + hydrogen atom, [H] | 111.9
- C-H: C=CCC=Cc1cc[c]c(C(C)C)c1 + hydrogen atom, [H] | 112.3
- C-H: C=CCC=Cc1[c]ccc(C(C)C)c1 + hydrogen atom, [H] | 112.3
- C-H: C=CCC=Cc1c[c]cc(C(C)C)c1 + hydrogen atom, [H] | 112.3
- C-C: [CH]=CCC=C + CC(C)c1c[c]ccc1 | 116.6